Calculated conformers (gas phase, atoms numbered as in the SMILES, hydrogens last, from a machine-learned potential, ±0.1 kcal/mol)

C[C@@H](O)[C@@H](O)P(C)C

conformer,shape,relative energy (kcal/mol)
1,C1-C2-O3-H13 -43°; C1-C2-C4-O5 -65°; C2-C4-O5-H15 -47°; C2-C4-P6-C7 -92°; hydrogen bond O5-H···O3 2.19 Å,0.00
2,C1-C2-O3-H13 -165°; C1-C2-C4-O5 -66°; C2-C4-O5-H15 -39°; C2-C4-P6-C7 -91°; hydrogen bond O5-H···O3 2.20 Å,0.26
3,C1-C2-O3-H13 176°; C1-C2-C4-O5 179°; C2-C4-O5-H15 177°; C2-C4-P6-C7 -77°,0.43
4,C1-C2-O3-H13 172°; C1-C2-C4-O5 56°; C2-C4-O5-H15 -171°; C2-C4-P6-C7 -80°,1.02
5,C1-C2-O3-H13 84°; C1-C2-C4-O5 -70°; C2-C4-O5-H15 77°; C2-C4-P6-C7 -93°; hydrogen bond O3-H···O5 2.23 Å,1.13

C[C@@H](O)[C@H](O)P(C)C

conformer,shape,relative energy (kcal/mol)
1,C1-C2-O3-H13 -177°; C1-C2-C4-O5 -65°; C2-C4-O5-H15 -37°; C2-C4-P6-C7 -179°; hydrogen bond O5-H···O3 2.19 Å,0.00
2,C1-C2-O3-H13 45°; C1-C2-C4-O5 -172°; C2-C4-O5-H15 36°; C2-C4-P6-C7 73°; hydrogen bond O5-H···O3 2.10 Å,0.46
3,C1-C2-O3-H13 -44°; C1-C2-C4-O5 -63°; C2-C4-O5-H15 -47°; C2-C4-P6-C7 -175°; hydrogen bond O5-H···O3 2.23 Å,1.07
4,C1-C2-O3-H13 162°; C1-C2-C4-O5 -170°; C2-C4-O5-H15 -74°; C2-C4-P6-C7 77°; hydrogen bond O3-H···O5 2.15 Å,1.30
5,C1-C2-O3-H13 73°; C1-C2-C4-O5 -66°; C2-C4-O5-H15 -175°; C2-C4-P6-C7 179°,1.93

O=C(CO)C[C@@H](O)CO

conformer,shape,relative energy (kcal/mol)
1,O1-C2-C3-O4 0°; C2-C3-O4-H12 -1°; O1-C2-C5-C6 56°; C2-C5-C6-O7 -54°; C5-C6-O7-H16 25°; hydrogen bond O4-H···O1 2.04 Å; hydrogen bond O7-H···O1 1.93 Å,0.00
2,O1-C2-C3-O4 -4°; C2-C3-O4-H12 4°; O1-C2-C5-C6 -14°; C2-C5-C6-O7 64°; C5-C6-O7-H16 -63°; hydrogen bond O4-H···O1 2.03 Å; hydrogen bond O7-H···O1 2.12 Å,0.90
3,O1-C2-C3-O4 1°; C2-C3-O4-H12 0°; O1-C2-C5-C6 -78°; C2-C5-C6-O7 -57°; C5-C6-O7-H16 170°; hydrogen bond O4-H···O1 2.04 Å; hydrogen bond O7-H···O9 2.22 Å,1.03
4,O1-C2-C3-O4 -3°; C2-C3-O4-H12 3°; O1-C2-C5-C6 -12°; C2-C5-C6-O7 65°; C5-C6-O7-H16 -63°; hydrogen bond O4-H···O1 2.03 Å; hydrogen bond O7-H···O1 2.13 Å,1.11
5,O1-C2-C3-O4 176°; C2-C3-O4-H12 -60°; O1-C2-C5-C6 -90°; C2-C5-C6-O7 -55°; C5-C6-O7-H16 167°; hydrogen bond O4-H···O7 1.95 Å; hydrogen bond O7-H···O9 2.16 Å,1.36

19
O=C(CO)C[C@@H](O)CO conformer 1, 0.00 kcal/mol
O -0.5548 -1.5082 1.0199
C -0.2613 -1.0999 -0.0913
C 0.7840 -1.8180 -0.8983
O 1.3043 -2.9193 -0.2171
C -0.9571 0.0858 -0.7065
C -0.8888 1.3418 0.1698
O -1.3783 1.1022 1.4758
C 0.5206 1.9005 0.2383
O 1.4398 0.9433 0.7348
H 1.5666 -1.0907 -1.1338
H 0.3228 -2.1271 -1.8435
H 0.8586 -2.9352 0.6395
H -2.0042 -0.1948 -0.8334
H -0.5409 0.3004 -1.6910
H -1.5298 2.1035 -0.2808
H -1.2805 0.1595 1.6620
H 0.8667 2.1708 -0.7593
H 0.5135 2.7990 0.8585
H 1.2187 0.7863 1.6564

19
O=C(CO)C[C@@H](O)CO conformer 2, 0.90 kcal/mol
O -0.4230 1.1972 1.7050
C -0.2989 1.2745 0.4962
C -0.3137 2.6340 -0.1599
O -0.5599 3.6529 0.7626
C -0.1354 0.0708 -0.3878
C 0.1917 -1.1925 0.3921
O -0.8670 -1.5609 1.2529
C 0.4072 -2.3695 -0.5329
O 1.4895 -2.0443 -1.3929
H 0.6543 2.7748 -0.6535
H -1.0761 2.6302 -0.9451
H -0.5956 3.2216 1.6264
H -1.0759 -0.0708 -0.9299
H 0.6352 0.2700 -1.1345
H 1.1125 -1.0278 0.9610
H -0.9604 -0.8418 1.8856
H 0.6244 -3.2508 0.0724
H -0.5108 -2.5525 -1.0987
H 1.7020 -2.8151 -1.9191

19
O=C(CO)C[C@@H](O)CO conformer 3, 1.03 kcal/mol
O 1.4080 0.8100 -1.1319
C 0.1954 0.7534 -1.0844
C -0.5866 0.3539 -2.3071
O 0.2531 0.0750 -3.3884
C -0.5745 1.0570 0.1769
C -0.5241 -0.1067 1.1591
O -1.0298 -1.2466 0.4871
C 0.8646 -0.3881 1.6906
O 0.7156 -1.5068 2.5610
H -1.2750 1.1719 -2.5491
H -1.1932 -0.5150 -2.0343
H 1.1512 0.2182 -3.0626
H -1.6183 1.2576 -0.0632
H -0.1418 1.9430 0.6408
H -1.1654 0.1358 2.0132
H -0.8427 -1.9993 1.0570
H 1.5422 -0.6173 0.8685
H 1.2412 0.4834 2.2319
H 1.5801 -1.8793 2.7350

19
O=C(CO)C[C@@H](O)CO conformer 4, 1.11 kcal/mol
O 0.1473 -2.0694 0.1088
C 0.3677 -1.1460 -0.6534
C 0.7714 -1.4457 -2.0767
O 0.8953 -2.8181 -2.3024
C 0.2646 0.2939 -0.2380
C -0.4133 0.4728 1.1099
O 0.3417 -0.1061 2.1544
C -0.5616 1.9427 1.4566
O -1.3499 2.6332 0.5007
H 0.0179 -1.0056 -2.7388
H 1.7160 -0.9319 -2.2813
H 0.6385 -3.2447 -1.4746
H -0.2633 0.8598 -1.0084
H 1.2803 0.6990 -0.1884
H -1.4112 0.0186 1.0657
H 0.3840 -1.0493 1.9681
H -0.9725 2.0301 2.4633
H 0.4202 2.4142 1.4525
H -2.2732 2.4525 0.6821